Geometry (computed, gas phase, Å, at the energy minimum)

COC(=O)OC[C@@H](C)[C@@H]1CCC[C@@H]1[C@@H](C)n1nc(F)c(F)n1, C14H21F2N3O3:

43
C14H21F2N3O3
H 3.5150 -5.5441 -0.7362
H -0.0458 0.3480 1.6496
H -0.3604 -1.7601 -2.0439
C -1.5516 1.3994 0.5348
H 4.5692 -4.8662 -2.0076
H 1.4761 -1.2416 1.1443
N 0.4839 2.6239 -0.0375
H -1.7791 4.1311 0.1969
C 2.4511 -3.2015 -0.2915
H 0.5809 0.0926 -0.7289
H -2.6207 3.3632 -1.1570
H -1.1025 4.2222 -1.4383
O 1.6547 -2.2057 -0.6714
H -1.6337 -2.0106 -0.8533
F 3.7378 3.1610 -0.5859
H -1.7349 -1.7899 1.5661
H -4.0597 -0.2528 1.5515
H -0.7191 1.7678 -1.4222
C 4.0623 -4.6670 -1.0709
H -2.0002 -0.4207 2.6226
C -0.8720 2.3004 -0.4837
H -1.6394 1.9749 1.4610
C 2.0341 3.3144 1.1524
C 2.5128 3.0436 -0.1244
O 2.5214 -3.6704 0.8146
C -0.8100 0.0998 0.9087
C -1.9295 -0.7180 1.5758
H -3.7009 1.7359 0.3524
F 2.6927 3.7522 2.2024
N 0.7408 3.0499 1.1914
H -3.0089 0.8283 -0.9740
C -2.9646 0.9725 0.1065
H -1.5899 -0.5259 -1.8051
H -3.5221 -1.1307 0.1385
C -3.2376 -0.3536 0.8454
C -0.0791 -0.6260 -0.2351
C -1.6423 3.5878 -0.7374
C 0.8306 -1.6743 0.3800
H 4.7735 -4.3735 -0.3039
H 0.2678 -2.4915 0.8311
O 3.1587 -3.5931 -1.3497
C -0.9732 -1.2631 -1.2947
N 1.5139 2.6116 -0.8732

Rotational constants (GHz): 0.303, 0.183, 0.131

COC(=O)OC[C@@H](C)[C@@H]1CCC[C@H]1[C@@H](C)n1nc(F)c(F)n1, C14H21F2N3O3:

43
C14H21F2N3O3
H -3.0198 -2.4244 -3.7116
H -0.2134 0.8309 -0.2679
C 0.2773 -1.3667 3.1469
C -3.2409 -1.8864 -2.7939
C 1.0830 0.1901 1.3070
C 0.0830 -0.8937 1.7164
H -3.0141 -2.5152 -1.9372
N -1.3051 -0.4743 1.5224
H 2.2186 2.3364 -0.8419
H 1.9589 3.4151 1.6650
C -3.1754 -0.2810 0.6431
H 3.2139 -1.0151 -2.0179
C -3.1037 0.5293 1.7690
H 0.0668 -0.5626 3.8479
C 2.9144 -0.2600 -1.2915
H 3.3590 0.6878 -1.5965
H 0.6618 2.9063 -0.2846
H 1.1820 1.2744 -2.8108
H -0.3817 -2.2038 3.3693
H 1.0028 -1.1769 -1.0363
H 0.1631 1.8514 2.3404
C 0.8637 0.7472 -0.1119
C -1.1625 -0.8779 -2.7374
O -2.4757 -0.6783 -2.7292
N -1.9103 0.3977 2.3179
C 1.3930 -0.1719 -1.2174
N -2.0242 -0.9117 0.4941
H -4.2767 -1.5704 -2.7707
H 1.3086 -1.6880 3.2838
H 2.0623 -0.2997 1.3490
H 3.3488 -0.5368 -0.3322
H 3.0494 2.0649 1.3742
F -4.0274 1.3148 2.2772
O -0.5651 0.3089 -2.6177
C 2.0038 2.3790 1.3343
C 1.1613 1.4367 2.1896
H 1.5963 1.2418 3.1692
H 1.2226 -0.4182 -3.3563
C 1.4509 2.1820 -0.0848
F -4.1892 -0.4620 -0.1744
H 0.1801 -1.7346 1.0304
O -0.6100 -1.9422 -2.8462
C 0.8698 0.2572 -2.5788

Rotational constants (GHz): 0.304, 0.286, 0.180

COC(=O)OC[C@@H](C)[C@@H]1CCC[C@H]1[C@H](C)n1nc(F)c(F)n1, C14H21F2N3O3:

43
C14H21F2N3O3
H -0.0466 2.9357 1.3486
H 0.4174 -0.6430 -2.9602
H -0.4348 -0.0517 0.8395
H -0.7979 -2.2985 5.8411
F -1.9686 -3.2706 1.0521
H -1.7034 0.1912 -4.0696
H -1.0781 1.8292 2.2422
H -1.7330 -1.5534 -3.7942
H 0.4174 -3.0720 4.7865
H -0.2350 1.7270 -3.7653
C 0.1162 -3.0872 -0.2005
N -0.5320 -1.5352 -1.4175
C -0.5007 -0.4553 -2.4021
O 0.0396 -1.0491 4.5057
H -1.1874 -2.6846 4.1410
H -1.3791 1.1105 -1.2652
C 1.3558 0.6094 1.7431
C 0.1885 0.8444 0.7990
C -1.1907 -2.7483 0.1295
H -0.6397 2.9108 -2.5358
F 0.8813 -4.0168 0.3198
N 0.5247 -2.3057 -1.1826
C 1.5248 2.2273 -0.9550
H 2.5489 2.1674 -0.5873
H -1.4702 2.2356 0.5754
H 1.9781 -0.2137 1.3956
C -0.4102 -2.3696 4.8319
H -2.6265 -0.4745 -2.7170
C -0.4052 0.9133 -1.7173
O 0.8985 0.3199 3.0777
O 0.5939 -1.8375 2.4683
C -1.7168 -0.5814 -3.3048
N -1.5906 -1.7603 -0.6484
C 0.7112 0.9649 -0.6382
C 0.5188 -0.9407 3.2699
H 1.3700 0.1072 -0.8113
C -0.6494 2.0314 1.2623
C -0.0427 2.0195 -2.7338
H 2.0643 1.5656 -2.9332
H 1.9607 1.5072 1.8561
H 1.0598 3.1086 -0.5086
C 1.4312 2.3275 -2.4722
H 1.7375 3.2956 -2.8655

Rotational constants (GHz): 0.378, 0.234, 0.170

O=CC[C@@H](CO)c1ccc(F)cc1, C10H11FO2:

24
C10H11FO2
H -1.0880 0.7571 -3.8226
H 1.8062 -1.7011 -0.2495
H 2.9651 -0.6119 1.5789
O 2.3362 -1.3246 1.7252
H 1.6162 0.6995 -0.0505
H 1.2551 1.9862 3.3575
H 0.5799 -1.9599 0.9900
F -3.3834 -0.3040 -3.3086
C 0.8244 0.0989 0.4034
C 1.3885 -1.2977 0.6778
C -1.5254 -0.5910 -0.2311
O 2.6809 1.5410 2.0240
C 1.5392 1.4838 2.4171
C -2.5683 -0.6981 -1.1428
C -0.3107 0.0006 -0.5859
H -1.6666 -0.9742 0.7713
H 0.7709 0.9430 -2.1776
H -0.3441 1.5597 1.5111
C -1.1942 0.3842 -2.8150
C -2.3793 -0.2059 -2.4218
H -3.5111 -1.1523 -0.8770
C -0.1631 0.4810 -1.8857
C 0.4128 0.7919 1.7010
H -0.0413 0.0937 2.4107

Rotational constants (GHz): 2.015, 0.359, 0.349

Cc1[nH]nnc1C#C[C@@H](C=O)[Si@](C)(CO)c1cnc(NN)o1, C12H16N6O3Si:

38
C12H16N6O3Si
O -0.2577 -4.3208 -1.1965
H 1.9870 -1.6005 1.3950
H 1.3649 -2.3417 2.8674
N 2.1105 3.2602 -2.6902
H -1.0445 4.3837 2.9721
C 1.7649 1.3575 -4.2970
H -3.5624 -3.6095 1.4755
C -2.1539 0.2263 2.1770
O -0.0780 0.7313 1.6518
H -1.5412 -2.0726 -0.9456
H 1.6398 -3.3355 1.4317
C 1.1924 1.5708 -1.7564
N -0.1342 3.0108 1.9015
H 1.2860 0.3835 -4.2424
Si -0.4285 -1.9901 1.2195
H 2.5366 3.9301 -3.3059
C 1.3030 -2.3582 1.7792
C 1.6823 2.0103 -2.9667
C -1.6512 -3.2979 1.7737
H -1.6105 -3.4223 2.8609
C -0.4780 -1.9925 -0.7053
H 1.2807 -3.0603 -1.5164
H -1.3720 -4.2518 1.3147
C 0.6136 0.3129 -1.4516
H -3.0848 -0.2808 2.3604
O -2.9538 -2.8802 1.3488
H 2.7995 1.2145 -4.6057
H 1.2573 1.9478 -5.0585
N -0.9310 4.1766 1.9886
H -1.8594 3.9542 1.6415
N -2.0307 1.6036 2.3043
N 1.3508 2.5748 -0.8311
H 0.5294 3.0455 1.1352
N 1.9069 3.5950 -1.4063
C 0.1050 -0.7488 -1.1731
C -0.7925 1.8207 1.9679
C -0.9824 -0.3294 1.7762
C 0.2360 -3.2174 -1.1939

Rotational constants (GHz): 0.322, 0.200, 0.136